Calculated conformers of N#C[C@@H]1CN(Cl)CCO1 (isolated molecules, atoms numbered as in the SMILES, hydrogens last, machine-learned potential, ±0.1 kcal/mol)

conformer: shape | relative energy (kcal/mol)
- 1: C2 on C3 equatorial; Cl6 on N5 axial | 0.00
- 2: C2 on C3 axial; Cl6 on N5 axial | 1.38
- 3: differs in other angles | 6.68
- 4: differs in other angles | 7.08